Calculated conformers (gas phase, atoms numbered as in the SMILES, hydrogens last, ±0.1 kcal/mol)

CO/C=C\P(C)C:

conformer  shape                                 ΔE (kcal/mol)
1          C1-O2-C3-C4 -169°; C3-C4-P5-C6 -169°  0.00
2          C1-O2-C3-C4 -1°; C3-C4-P5-C6 -128°    0.25
3          C1-O2-C3-C4 -172°; C3-C4-P5-C6 51°    0.98

CN1COC[C@@H](S(C)(=O)=O)[C@@H]1NC(=O)Nc1ncn[nH]1:

conformer  shape                                                                                                                                                                                                                                                                      ΔE (kcal/mol)
1          C5-C6-S7-C8 -57°; C6-C11-N12-C13 169°; C11-N12-C13-O14 -159°; N12-C13-N15-C16 176°; C13-N15-C16-N17 -176°; C1 on N2 axial; S7 on C6 equatorial; N12 on C11 equatorial; hydrogen bond N12-H···O9 2.06 Å; hydrogen bond N15-H···N2 2.02 Å; hydrogen bond N20-H···O14 2.10 Å  0.00
2          C5-C6-S7-C8 68°; C6-C11-N12-C13 144°; C11-N12-C13-O14 -4°; N12-C13-N15-C16 179°; C13-N15-C16-N17 -179°; hydrogen bond N20-H···O14 2.11 Å                                                                                                                                   5.53
3          C5-C6-S7-C8 69°; C6-C11-N12-C13 103°; C11-N12-C13-O14 12°; N12-C13-N15-C16 -179°; C13-N15-C16-N17 -178°; hydrogen bond N20-H···O14 2.12 Å                                                                                                                                  5.74
4          C5-C6-S7-C8 -64°; C6-C11-N12-C13 171°; C11-N12-C13-O14 -155°; N12-C13-N15-C16 179°; C13-N15-C16-N17 -178°; hydrogen bond N12-H···O9 2.11 Å; hydrogen bond N15-H···N2 1.99 Å; hydrogen bond N20-H···O14 2.11 Å                                                              7.25

CN1COC[C@@H](S(C)(=O)=O)[C@H]1NC(=O)Nc1ncn[nH]1:

conformer  shape                                                                                                                                                                                                                                                                  ΔE (kcal/mol)
1          C5-C6-S7-C8 58°; C6-C11-N12-C13 -132°; C11-N12-C13-O14 -9°; N12-C13-N15-C16 178°; C13-N15-C16-N17 180°; C1 on N2 equatorial; S7 on C6 axial; N12 on C11 equatorial; hydrogen bond N12-H···O9 1.90 Å; hydrogen bond N20-H···O14 2.11 Å                                  0.00
2          C5-C6-S7-C8 177°; C6-C11-N12-C13 -168°; C11-N12-C13-O14 155°; N12-C13-N15-C16 -178°; C13-N15-C16-N17 177°; C1 on N2 axial; S7 on C6 equatorial; N12 on C11 axial; hydrogen bond N12-H···O10 2.03 Å; hydrogen bond N15-H···N2 2.03 Å; hydrogen bond N20-H···O14 2.11 Å  1.10
3          C5-C6-S7-C8 59°; C6-C11-N12-C13 -107°; C11-N12-C13-O14 -13°; N12-C13-N15-C16 12°; C13-N15-C16-N17 129°; C1 on N2 equatorial; S7 on C6 axial; N12 on C11 equatorial; hydrogen bond N12-H···O10 2.10 Å; hydrogen bond N20-H···O10 1.97 Å                                 4.18
4          C5-C6-S7-C8 -71°; C6-C11-N12-C13 -126°; C11-N12-C13-O14 -20°; N12-C13-N15-C16 177°; C13-N15-C16-N17 -179°; hydrogen bond N12-H···O9 2.30 Å; hydrogen bond N20-H···O14 2.10 Å                                                                                           6.35
5          C5-C6-S7-C8 -134°; C6-C11-N12-C13 -76°; C11-N12-C13-O14 -9°; N12-C13-N15-C16 178°; C13-N15-C16-N17 -178°; C1 on N2 equatorial; S7 on C6 axial; N12 on C11 equatorial; hydrogen bond N12-H···O10 2.13 Å; hydrogen bond N20-H···O14 2.11 Å                               6.47

FC[C@@H](CNc1nncs1)c1cccnn1:

conformer  shape                                                                                                                     ΔE (kcal/mol)
1          F1-C2-C3-C4 -63°; C2-C3-C4-N5 -179°; C3-C4-N5-C6 64°; C4-N5-C6-N7 13°; C2-C3-C11-C12 67°                                  0.00
2          F1-C2-C3-C4 65°; C2-C3-C4-N5 -169°; C3-C4-N5-C6 -74°; C4-N5-C6-N7 142°; C2-C3-C11-C12 140°                                0.94
3          F1-C2-C3-C4 60°; C2-C3-C4-N5 59°; C3-C4-N5-C6 176°; C4-N5-C6-N7 11°; C2-C3-C11-C12 119°; hydrogen bond N5-H···N16 2.08 Å  1.00
4          F1-C2-C3-C4 173°; C2-C3-C4-N5 176°; C3-C4-N5-C6 64°; C4-N5-C6-N7 -150°; C2-C3-C11-C12 83°                                 1.63
5          F1-C2-C3-C4 173°; C2-C3-C4-N5 -66°; C3-C4-N5-C6 -80°; C4-N5-C6-N7 12°; C2-C3-C11-C12 110°                                 1.76

CC#C/C(O)=C/C(=O)C[SiH3]:

conformer  shape                                                                                    ΔE (kcal/mol)
1          C3-C4-O5-H14 -180°; C4-C6-C7-O8 0°; C6-C7-C9-Si10 83°; hydrogen bond O5-H···O8 1.65 Å    0.00
2          C3-C4-O5-H14 180°; C4-C6-C7-O8 0°; C6-C7-C9-Si10 90°; hydrogen bond O5-H···O8 1.65 Å     0.02
3          C3-C4-O5-H14 180°; C4-C6-C7-O8 0°; C6-C7-C9-Si10 147°; hydrogen bond O5-H···O8 1.64 Å    1.07
4          C3-C4-O5-H14 -180°; C4-C6-C7-O8 0°; C6-C7-C9-Si10 -180°; hydrogen bond O5-H···O8 1.66 Å  1.18

CC#C/C(O)=C\C(=O)C[SiH3]:

conformer  shape                                                      ΔE (kcal/mol)
1          C3-C4-O5-H14 0°; C4-C6-C7-O8 1°; C6-C7-C9-Si10 83°         0.00
2          C3-C4-O5-H14 0°; C4-C6-C7-O8 3°; C6-C7-C9-Si10 83°         0.01
3          C3-C4-O5-H14 0°; C4-C6-C7-O8 -2°; C6-C7-C9-Si10 85°        0.04
4          C3-C4-O5-H14 -180°; C4-C6-C7-O8 175°; C6-C7-C9-Si10 84°    0.24
5          C3-C4-O5-H14 -180°; C4-C6-C7-O8 180°; C6-C7-C9-Si10 -180°  1.22